Conformers, computed (gas phase, atoms numbered as in the SMILES, hydrogens last, machine-learned potential, ±0.4 kJ/mol)

**CCC(=O)NCN**

conformer: shape, energy above the lowest (kJ/mol)
- 1: C1-C2-C3-O4 32°; C2-C3-N5-C6 -174°; C3-N5-C6-N7 67°; N5-C6-N7-H16 -61°, 0.00
- 2: C1-C2-C3-O4 43°; C2-C3-N5-C6 -177°; C3-N5-C6-N7 68°; N5-C6-N7-H16 -62°, 0.05
- 3: C1-C2-C3-O4 13°; C2-C3-N5-C6 174°; C3-N5-C6-N7 -74°; N5-C6-N7-H16 -170°, 4.82
- 4: C1-C2-C3-O4 47°; C2-C3-N5-C6 -172°; C3-N5-C6-N7 74°; N5-C6-N7-H16 -73°, 4.97
- 5: C1-C2-C3-O4 0°; C2-C3-N5-C6 14°; C3-N5-C6-N7 84°; N5-C6-N7-H16 -59°, 13.47

**CC(=O)CP**

- 1: C1-C2-C4-P5 -91°; C2-C4-P5-H11 50°, 0.00
- 2: C1-C2-C4-P5 84°; C2-C4-P5-H11 170°, 4.83
- 3: C1-C2-C4-P5 163°; C2-C4-P5-H11 168°, 5.57
- 4: C1-C2-C4-P5 180°; C2-C4-P5-H11 47°, 6.20

**CN(C)c1csc(S)n1**

- 1: C1-N2-C4-C5 8°; S6-C7-S8-H17 176°, 0.00
- 2: C1-N2-C4-C5 -146°; S6-C7-S8-H17 2°, 0.58